Computed bonds broken and formed (gas phase, 298.15 K, bond dissociation enthalpies in kcal/mol, ±0.6 kcal/mol)

CCC1CCCC(C(F)(F)F)O1 + F → FC1CCCC(C(F)(F)F)O1 + CC; broken C-C in CCC1CCCC(C(F)(F)F)O1 88.8, F-H in F 136.3; formed C-F in FC1CCCC(C(F)(F)F)O1 118.5, C-H in CC 101.0; ΔH 225.1 - 219.5 = 5.6 kcal/mol